Conformers (calculated, isolated molecules, atoms numbered as in the SMILES, hydrogens last, machine-learned potential, ±0.004 eV)

COc1ncncc1NC(C)=O

conformer	shape	ΔE (eV)
1	C1-O2-C3-N4 0°; C7-C8-N9-C10 1°; C8-N9-C10-C11 178°	0.000
2	C1-O2-C3-N4 0°; C7-C8-N9-C10 2°; C8-N9-C10-C11 177°	0.002
3	C1-O2-C3-N4 0°; C7-C8-N9-C10 -42°; C8-N9-C10-C11 4°	0.168
4	C1-O2-C3-N4 5°; C7-C8-N9-C10 -117°; C8-N9-C10-C11 -178°	0.201
5	C1-O2-C3-N4 -1°; C7-C8-N9-C10 -114°; C8-N9-C10-C11 14°	0.205

O=Cc1ccc(Cl)s1

conformer	shape	ΔE (eV)
1	O1-C2-C3-C4 -180°	0.000
2	O1-C2-C3-C4 0°	0.062

11
O=Cc1ccc(Cl)s1 conformer 1, 0.000 eV
O 0.69 -2.99 0.47
C -0.17 -2.14 0.48
C 0.05 -0.74 0.14
C -0.88 0.27 0.13
C -0.34 1.52 -0.24
C 1.00 1.41 -0.51
Cl 2.04 2.68 -0.99
S 1.61 -0.18 -0.32
H -1.21 -2.38 0.75
H -1.92 0.11 0.39
H -0.88 2.45 -0.31

11
O=Cc1ccc(Cl)s1 conformer 2, 0.062 eV
O 1.53 2.49 -0.57
C 0.79 1.72 -1.13
C 0.21 0.55 -0.47
C 0.40 0.15 0.83
C -0.31 -1.03 1.14
C -1.02 -1.50 0.07
Cl -2.01 -2.89 0.02
S -0.84 -0.52 -1.32
H 0.52 1.86 -2.19
H 1.03 0.69 1.51
H -0.31 -1.53 2.10

O=C(CCO)c1cccc(C(F)(F)F)c1

conformer	shape	ΔE (eV)
1	O1-C2-C3-C4 -2°; C2-C3-C4-O5 64°; C3-C4-O5-H20 -68°; O1-C2-C6-C7 3°; C9-C10-C11-F12 -88°; hydrogen bond O5-H···O1 2.17 Å	0.000
2	O1-C2-C3-C4 -2°; C2-C3-C4-O5 64°; C3-C4-O5-H20 -68°; O1-C2-C6-C7 -177°; C9-C10-C11-F12 -147°; hydrogen bond O5-H···O1 2.18 Å	0.012
3	O1-C2-C3-C4 0°; C2-C3-C4-O5 -180°; C3-C4-O5-H20 179°; O1-C2-C6-C7 0°; C9-C10-C11-F12 -27°	0.101
4	O1-C2-C3-C4 0°; C2-C3-C4-O5 180°; C3-C4-O5-H20 -180°; O1-C2-C6-C7 180°; C9-C10-C11-F12 22°	0.108
5	O1-C2-C3-C4 -76°; C2-C3-C4-O5 -67°; C3-C4-O5-H20 174°; O1-C2-C6-C7 -17°; C9-C10-C11-F12 -24°	0.113